Calculated bond lengths and angles (gas phase, atoms numbered as in the SMILES, hydrogens last):

CCc1nonc1NC(=O)[C@@H]1C[C@@H](S(N)(=O)=O)N(C(=O)O)C1:

bond: length (Å)
- C1-C2: 1.526
- C2-C3: 1.493
- C3:N4: 1.304
- N4:O5: 1.370
- O5:N6: 1.363
- N6:C7: 1.302
- C7-N8: 1.395
- N8-C9: 1.371
- C9=O10: 1.213
- C9-C11: 1.512
- C11-C12: 1.536
- C12-C13: 1.527
- C13-S14: 1.810
- S14-N15: 1.625
- S14=O16: 1.424
- S14=O17: 1.430
- C13-N18: 1.443
- N18-C19: 1.355
- C19=O20: 1.213
- C19-O21: 1.348
- N18-C22: 1.468
- C7:C3: 1.427
- C22-C11: 1.529

angle: value (degrees)
- C1-C2-C3: 112.1
- C2-C3-N4: 121.8
- C2-C3-C7: 131.1
- N4-C3-C7: 107.0
- C3-N4-O5: 106.8
- N4-O5-N6: 111.0
- O5-N6-C7: 105.3
- N6-C7-N8: 120.1
- N6-C7-C3: 109.9
- N8-C7-C3: 129.8
- C7-N8-C9: 122.9
- N8-C9-O10: 122.7
- N8-C9-C11: 114.6
- O10-C9-C11: 122.7

CCc1nonc1NC(=O)[C@@H]1C[C@H](S(N)(=O)=O)N(C(=O)O)C1:

bond: length (Å)
- C1-C2: 1.521
- C2-C3: 1.491
- C3:N4: 1.303
- N4:O5: 1.372
- O5:N6: 1.365
- N6:C7: 1.302
- C7-N8: 1.392
- N8-C9: 1.372
- C9=O10: 1.214
- C9-C11: 1.517
- C11-C12: 1.552
- C12-C13: 1.535
- C13-S14: 1.805
- S14-N15: 1.637
- S14=O16: 1.439
- S14=O17: 1.422
- C13-N18: 1.433
- N18-C19: 1.362
- C19=O20: 1.207
- C19-O21: 1.350
- N18-C22: 1.458
- C7:C3: 1.429
- C22-C11: 1.541

angle: value (degrees)
- C1-C2-C3: 113.0
- C2-C3-N4: 123.0
- C2-C3-C7: 129.7
- N4-C3-C7: 107.3
- C3-N4-O5: 106.7
- N4-O5-N6: 111.0
- O5-N6-C7: 105.3
- N6-C7-N8: 120.4
- N6-C7-C3: 109.7
- N8-C7-C3: 129.7
- C7-N8-C9: 122.1
- N8-C9-O10: 122.9
- N8-C9-C11: 114.9
- O10-C9-C11: 122.2

CCc1nonc1S(C)(=O)=O:

bond: length (Å)
- C1-C2: 1.528
- C2-C3: 1.489
- C3:N4: 1.303
- N4:O5: 1.374
- O5:N6: 1.362
- N6:C7: 1.300
- C7-S8: 1.766
- S8-C9: 1.757
- S8=O10: 1.429
- S8=O11: 1.431
- C7:C3: 1.429

angle: value (degrees)
- C1-C2-C3: 111.9
- C2-C3-N4: 123.4
- C2-C3-C7: 129.7
- N4-C3-C7: 107.0
- C3-N4-O5: 106.7
- N4-O5-N6: 111.0
- O5-N6-C7: 105.3
- N6-C7-S8: 121.9
- N6-C7-C3: 110.1
- S8-C7-C3: 128.0
- C7-S8-C9: 102.8
- C7-S8-O10: 107.7
- C7-S8-O11: 106.0
- C9-S8-O10: 109.1